# Reaction energies (computed, isolated molecules, 298.15 K, ±0.03 eV)

| reaction | heat of reaction (eV) |
| --- | --- |
| CS(=O)(=O)NC(N)=O + O=C(O)O = CS(=O)(=O)NC(=O)NC(=O)O + O | -0.008 |
| CNC(=O)NC(=O)NS(C)(=O)=O + O = CS(=O)(=O)NC(=O)NC(=O)O + CN | 0.255 |
| O=C(O)NC(=O)NS(=O)(=O)CCl + Cl = CS(=O)(=O)NC(=O)NC(=O)O + ClCl | 0.916 |
| COC(=O)NC(=O)NS(C)(=O)=O + O = CS(=O)(=O)NC(=O)NC(=O)O + CO | 0.230 |
| CS(=O)(=O)NC(=O)O + NCN = CS(=O)(=O)NC(=O)NCN + O | -0.419 |
| CS(=O)(=O)NC(=O)NC(N)Cl + Cl = CS(=O)(=O)NC(=O)NCN + ClCl | 1.346 |
| NCNC(=O)NS(=O)(=O)CCl + Cl = CS(=O)(=O)NC(=O)NCN + ClCl | 0.967 |
| CS(N)(=O)=O + NCNC(=O)O = CS(=O)(=O)NC(=O)NCN + O | 0.058 |